## Tautomers, computed (isolated molecules, 298.15 K, machine-learned potential, ±0.016 eV)

tautomer A: tautomer B, ΔH (A to B) (eV), ΔG (A to B) (eV)
CSC(O)C(=O)OCCl: CSC(O)=C(O)OCCl, 0.989, 0.969
CSC(O)C(=O)OCCl: CSC(=O)C(O)OCCl, 0.143, 0.136
N=CC=CCC(=O)O: N=CC=CC=C(O)O, 0.837, 0.767
N=CC=CCC(=O)O: NC=CC=CC(=O)O, -0.183, -0.241
N=CC=CCC(=O)O: N=CCC=CC(=O)O, 0.104, 0.026
NC(=O)c1ccn[nH]1: N=C(O)c1ccn[nH]1, 0.541, 0.588
NC(=O)c1ccn[nH]1: NC(=O)C1C=CN=N1, 1.243, 1.271
NC(=O)c1ccn[nH]1: NC(=O)c1cc[nH]n1, -0.046, -0.021
NC(=O)c1ccn[nH]1: N=C(O)c1cc[nH]n1, 0.500, 0.559
CC(=O)Oc1ccc(S(C)(=O)=O)o1: C=C(O)Oc1ccc(S(C)(=O)=O)o1, 1.140, 1.151